# Isomers (computed, gas phase, 298.15 K)

## C8H7BrClN5O5S (±0.013 eV)

isomer: relative enthalpy (eV)
N#CCC(=O)c1[nH]nc([C@@](Cl)(Br)O/C=N\O)c1S(N)(=O)=O: 0.000
N#CCC(=O)c1[nH]nc([C@@](Cl)(Br)O/C=N/O)c1S(N)(=O)=O: 0.174

## C14H26N2O4 (±0.04 eV)

CCO[C@@H]1CC[C@@H]2O[C@@](O)(CC)N(C)[C@](C)(C(N)=O)[C@@H]21: 0.000
COC(=O)[C@@H]1C[C@H](CCO)CN(C[C@@H]2CCNC2)[C@H]1O: 0.570
COC(=O)[C@@H]1NCO[C@@H]2[C@@H](CO)CN[C@H](C(C)(C)C)[C@H]21: 0.654

## C3H6F3NO2 (±0.018 eV)

C[C@@](N)(O)OC(F)(F)F: 0.000
NCC(O)(O)C(F)(F)F: 0.192
NCOCOC(F)(F)F: 0.780

## C6H14O3SSi (±0.009 eV)

C[C@@H](C[SiH3])OC(=O)C[S@@](C)=O: 0.000
C[C@@H](C[SiH3])OC(=O)C[S@](C)=O: 0.006

## C4H10N2O (±0.014 eV)

C[C@@H](CN)C(N)=O: 0.000
NCCCC(N)=O: 0.068
CCN(C=O)CN: 0.569
CN(C=O)CCN: 0.732
C/N=C(\N)CCO: 0.836
NC[C@@H](N)CC=O: 1.007
NC/C=N/CCO: 1.502
COC/N=C/CN: 1.898
CCCN(C)N=O: 2.738
CC[C@@H](CN)N=O: 2.945
C[C@@H](N=O)N(C)C: 3.371
CN(C)CCN=O: 3.529

## C5H10ClNO (±0.008 eV)

OCCC/N=C/CCl: 0.000
OCCC/N=C\CCl: 0.192